**Geometry (computed, isolated molecules, Å, at the energy minimum)**

46
C15H23N5O3
H -3.649 0.181 4.537
H -2.632 -0.794 -2.265
N 2.946 -2.062 -1.061
H 7.991 -0.156 0.566
N 3.270 0.116 -0.936
O -4.711 0.102 2.831
H -4.643 -1.540 1.566
H -0.832 2.550 -1.509
C -1.142 -0.269 -0.811
C 6.075 -0.382 -0.302
N 5.152 -1.356 -0.556
H -1.396 -0.020 3.404
H -3.640 1.188 0.678
H 1.388 1.697 -1.803
H -3.472 -1.336 3.636
H -3.053 1.987 -1.195
H 5.417 -2.325 -0.532
C -1.123 1.738 -2.177
C -2.541 -0.110 -1.420
H -5.654 -0.169 1.062
N 1.025 0.874 -1.345
O 5.787 0.805 -0.307
C -3.540 0.095 0.728
C -1.077 0.318 0.595
C -2.287 0.284 2.850
H -3.197 1.408 -2.840
H 7.480 -1.855 0.433
H 3.773 0.969 -0.748
C 1.958 -0.132 -1.232
H 7.992 -0.962 -1.004
H -0.194 -0.146 -2.719
C -0.296 0.490 -1.833
H -2.147 -1.331 1.446
C 3.816 -1.126 -0.844
C -2.227 -0.237 1.420
N 1.732 -1.415 -1.321
H -0.854 -1.318 -0.771
H -1.153 1.410 0.566
H -2.317 1.377 2.845
H -0.935 2.070 -3.197
O -3.614 -0.472 -0.566
C -2.592 1.340 -1.939
H -0.114 0.082 1.052
C -4.710 -0.446 1.526
C 7.471 -0.881 -0.051
C -3.533 -0.243 3.542

Structure: CC(=O)Nc1nnc(N[C@@H]2CC[C@@H]3O[C@H]4COCC[C@@H]4C[C@@H]32)[nH]1

46
C15H23N5O3
H 0.386 -0.497 -0.454
H -3.511 -0.050 -3.822
H 0.774 4.218 0.625
C 2.040 2.660 1.493
H 2.236 -6.276 0.990
C -0.372 0.281 -0.329
H -1.185 -0.158 0.253
C -2.600 0.458 -3.515
C 0.053 -2.594 2.409
H 1.751 3.114 2.441
H 0.649 -6.442 1.776
H 2.089 0.571 0.909
H -0.547 -4.526 2.291
C -2.083 -0.083 -2.194
H -1.813 -1.136 -2.300
C 0.401 -0.500 2.687
O -0.146 3.054 -1.440
C -1.257 2.201 -1.711
C -0.883 0.724 -1.712
H 2.306 4.032 -0.220
H -2.881 -0.023 -1.449
H -0.572 2.015 0.945
N 0.217 -3.921 2.042
C 1.383 1.268 1.369
C 0.219 1.484 0.401
H -0.075 0.611 -2.445
N -1.000 -2.130 3.013
C 1.518 3.492 0.299
H -1.844 0.320 -4.300
O 2.247 -3.714 1.060
N -0.777 -0.762 3.181
C 0.820 2.470 -0.585
C -1.797 2.605 -3.071
H 1.878 -1.795 1.756
C 1.302 -4.417 1.378
H 3.124 2.576 1.503
H -2.108 3.647 -3.065
C 1.227 -5.882 1.044
H -2.042 2.370 -0.962
H 0.460 1.380 3.202
H -1.002 2.479 -3.817
H 1.568 1.941 -1.194
N 1.039 0.729 2.687
O -2.929 1.833 -3.416
N 0.978 -1.629 2.178
H 0.758 -5.998 0.068

Structure: CC(=O)Nc1nnc(N[C@@H]2CC[C@@H]3O[C@H]4COCC[C@@H]4C[C@H]32)[nH]1

46
C15H23N5O3
H 4.704 -5.958 1.269
H -3.951 1.147 -1.863
H -3.345 0.741 0.365
N 0.947 -3.076 1.494
H -0.638 1.986 2.258
H -0.319 -1.833 -2.241
H 0.644 4.740 2.008
H -2.802 -0.773 -2.688
C -1.465 -0.673 -0.965
H -0.011 4.022 3.491
C -0.060 1.380 -0.403
H -2.152 -1.371 -0.474
H -0.050 1.537 -1.486
N -0.241 -1.370 -1.348
H -2.644 5.076 0.647
C -1.630 4.696 0.758
H -1.368 0.217 -2.925
H 5.514 -5.710 -0.294
O -1.404 4.552 2.142
C 3.558 -4.903 -0.245
N 2.738 -4.436 0.740
C 1.715 -3.520 0.548
C -0.137 2.736 0.291
H 1.914 -3.174 -1.510
H -0.925 5.426 0.336
C -0.109 4.046 2.408
N 1.400 -2.989 -0.663
C -2.138 -0.059 -2.202
O -2.574 2.570 0.365
C 4.568 -5.929 0.191
H -1.127 0.151 1.007
C -2.563 1.266 -0.185
C 0.347 -2.161 -0.386
H 0.635 3.390 -0.130
C 0.078 2.668 1.800
H 0.873 0.872 -0.152
H 4.233 -6.907 -0.149
H 1.082 2.297 2.019
C -2.878 1.193 -1.693
C -1.245 0.504 -0.014
H -1.536 3.629 -1.081
O 3.464 -4.530 -1.404
H -2.513 2.088 -2.196
C -1.483 3.395 -0.008
N 0.048 -2.193 0.885
H 2.845 -4.757 1.686

Structure: CC(=O)Nc1nnc(N[C@@H]2CC[C@@H]3O[C@H]4COCC[C@H]4C[C@@H]32)[nH]1

34
C11H13N6O3P
C 1.640 0.416 -3.843
N -4.255 -1.423 4.223
C -1.168 -1.395 2.370
H 2.055 0.935 -5.855
H 2.944 0.697 1.225
H -3.532 -1.678 6.224
P 2.004 1.644 -0.810
H 0.346 3.090 -1.820
H -5.246 -1.387 4.375
H 1.418 1.527 1.582
O -1.660 -1.261 1.085
O -0.004 -1.481 2.617
H 2.903 2.460 1.263
H 1.934 -1.570 -3.425
H -0.033 2.792 -0.099
C 0.872 -0.789 -1.878
N -0.610 -2.106 -0.735
C -3.292 -1.578 5.180
C -0.716 -1.100 0.110
H -4.141 -1.203 2.089
H 1.264 3.919 -0.551
N -2.092 -1.588 4.667
C 2.477 0.298 -5.086
C 0.826 0.209 -0.881
H 3.482 0.649 -4.853
C 2.334 1.569 0.995
N -0.036 0.041 0.110
C -3.621 -1.328 3.020
H 2.547 -0.727 -5.445
C 0.760 2.992 -0.820
O 1.011 1.413 -3.556
C -2.286 -1.431 3.314
N 0.194 -1.920 -1.781
N 1.681 -0.686 -3.014

Structure: CC(=O)Nc1nnc(OC(=O)c2c[nH]cn2)nc1P(C)C

41
C16H21N3O
H -1.217 4.798 0.196
H 0.963 -0.822 4.565
H -2.538 4.751 -0.981
C -0.183 1.465 1.059
N 1.041 -3.499 1.425
C 0.730 -0.799 1.601
H -2.215 1.118 -1.811
C 1.168 -1.298 0.395
H -0.237 1.246 4.035
H 0.757 -0.250 -1.422
H -0.052 2.324 -2.373
H 2.033 -4.316 -0.563
C -1.454 2.892 -0.816
C -2.596 2.044 -1.384
H -1.403 0.362 3.052
C 0.508 -1.678 2.666
H 1.971 0.515 -0.390
C -0.760 2.122 0.227
C 1.431 -4.293 -3.027
H -3.116 2.601 -2.165
O 0.135 -2.461 -2.199
C 0.100 -0.934 3.906
H -0.676 -1.453 4.463
C 0.976 -3.308 -1.981
H 0.362 3.832 -1.548
H -3.313 1.791 -0.603
C -2.017 4.181 -0.212
C 0.482 0.626 2.051
H 2.371 -0.938 -1.327
C -0.354 0.418 3.340
H 1.811 -5.217 -2.596
N 0.692 -2.984 2.607
H -2.720 3.956 0.589
N 1.637 -3.413 -0.775
C 1.593 -0.438 -0.752
H -0.968 3.799 -2.715
H 2.228 -3.836 -3.613
C -0.462 3.232 -1.932
H 0.598 -4.507 -3.688
C 1.245 -2.706 0.380
H 1.446 1.076 2.313

Structure: CC(=O)Nc1nnc2c(c1C)[C@@H](C#CC(C)(C)C)CC2

32
C11H13F3N4O
C -0.156 1.099 -0.892
H -2.161 1.476 2.058
C 0.155 0.532 -2.264
C 0.339 0.234 0.237
F -0.143 1.444 -3.204
N 0.712 -1.007 -0.016
C -1.663 1.391 -0.756
H 0.253 -3.023 -1.603
H 0.386 2.049 -0.858
F 1.449 0.240 -2.412
N 1.170 -1.275 2.306
H 1.812 -3.455 1.759
C 1.663 -3.846 -0.216
C -0.111 2.113 1.912
H -2.173 0.480 -0.437
H 0.106 2.243 2.970
C 1.116 -1.712 1.043
H -1.463 3.441 -0.173
N 0.778 -0.035 2.547
H 0.463 2.867 1.366
H 1.885 -2.453 -1.830
H -2.051 1.643 -1.743
C 0.359 0.738 1.548
C -1.607 2.327 1.655
C 1.296 -3.331 -1.574
H 1.477 -4.133 -2.281
F -0.553 -0.562 -2.549
O 2.077 -4.970 -0.027
H -3.044 2.754 0.128
C -1.975 2.545 0.192
H -1.927 3.204 2.220
N 1.530 -3.015 0.895

Structure: CC(=O)Nc1nnc2c(n1)[C@@H](C(F)(F)F)CCCC2